Deprotonation enthalpies, computed (gas phase, 298.15 K, from a machine-learned potential, ±0.02 eV)

CP(C)c1cnc(CO)cn1:

ion formed: atom | deprotonation enthalpy (eV)
- CP(C)c1cnc(C[O-])cn1: O | 15.738

O=CCC(O)Oc1ccccc1:

- O=C[CH-]C(O)Oc1ccccc1: C | 14.893
- O=CCC([O-])Oc1ccccc1: O | 15.002